Calculated positions (Å), relaxed molecules. Atoms in the order of the SMILES, hydrogens last

## Cc1ccc([C@@H]2CC[C@@H](CC(=O)O)C2)cc1

Double bond: C11=O12
Aromatic bonds: C2:C3, C2:C16, C3:C4, C4:C5, C5:C15, C15:C16

atom	x (Å)	y (Å)	z (Å)
C1	-3.22	-0.56	4.31
C2	-2.29	-0.65	3.14
C3	-1.39	0.39	2.87
C4	-0.55	0.33	1.76
C5	-0.57	-0.77	0.90
C6	0.35	-0.83	-0.29
C7	1.85	-0.89	0.07
C8	2.52	-0.49	-1.24
C9	1.69	0.70	-1.71
C10	1.82	0.96	-3.20
C11	1.09	2.20	-3.65
O12	0.62	3.04	-2.93
O13	1.03	2.28	-4.99
C14	0.25	0.36	-1.27
C15	-1.46	-1.80	1.18
C16	-2.31	-1.74	2.28
H17	-2.73	-0.11	5.18
H18	-3.59	-1.55	4.60
H19	-4.09	0.05	4.07
H20	-1.36	1.25	3.52
H21	0.13	1.15	1.58
H22	0.12	-1.75	-0.84
H23	2.15	-1.87	0.44
H24	2.07	-0.15	0.84
H25	3.58	-0.24	-1.13
H26	2.45	-1.31	-1.96
H27	2.01	1.59	-1.18
H28	2.87	1.09	-3.48
H29	1.45	0.12	-3.78
H30	0.57	3.11	-5.19
H31	-0.22	1.22	-0.79
H32	-0.38	0.10	-2.12
H33	-1.49	-2.66	0.52
H34	-2.99	-2.56	2.47

## C[Si](C)(C)C(=O)CC#N

Double bond: C5=O6
Triple bond: C8#N9

atom	x (Å)	y (Å)	z (Å)
C1	1.42	0.67	1.00
Si2	0.50	-0.15	-0.40
C3	1.45	-1.57	-1.12
C4	0.00	1.08	-1.70
C5	-1.11	-0.94	0.32
O6	-1.53	-1.99	-0.11
C7	-1.90	-0.28	1.48
C8	-2.02	1.16	1.31
N9	-2.08	2.30	1.12
H10	1.65	-0.03	1.80
H11	0.85	1.50	1.42
H12	2.37	1.08	0.64
H13	0.84	-2.10	-1.85
H14	2.36	-1.22	-1.61
H15	1.74	-2.29	-0.35
H16	0.89	1.50	-2.17
H17	-0.60	0.60	-2.48
H18	-0.58	1.89	-1.28
H19	-2.88	-0.74	1.55
H20	-1.35	-0.47	2.41

## C[S@@](=O)C[C@@H](CN)S(C)(=O)=O

Double bonds: S2=O3, S8=O10, S8=O11

atom	x (Å)	y (Å)	z (Å)
C1	-2.19	-2.46	-0.98
S2	-0.99	-2.12	0.31
O3	0.29	-2.74	-0.12
C4	-0.85	-0.35	-0.04
C5	0.01	0.36	1.00
C6	1.45	-0.15	1.12
N7	2.07	-0.32	-0.19
S8	-0.09	2.14	0.75
C9	0.58	2.46	-0.85
O10	-1.49	2.47	0.73
O11	0.78	2.74	1.73
H12	-3.12	-1.95	-0.76
H13	-1.78	-2.14	-1.93
H14	-2.34	-3.54	-0.98
H15	-0.41	-0.28	-1.04
H16	-1.86	0.07	-0.05
H17	-0.47	0.28	1.98
H18	1.41	-1.09	1.69
H19	2.01	0.57	1.70
H20	1.81	-1.23	-0.55
H21	3.08	-0.33	-0.08
H22	1.57	2.01	-0.92
H23	0.62	3.55	-0.92
H24	-0.09	2.06	-1.60